**Enthalpies of homolysis (computed, gas phase, 298.15 K, from a machine-learned potential, ±1.8 kJ/mol)**

**CS(=O)CC(=N)O**

bond: radicals formed | enthalpy of homolysis (kJ/mol)
C-S: C[S]=O + [CH2]C(=N)O | 208.4
C-S: [CH3] (methyl radical) + N=C(O)C[S]=O | 244.3
C-H: CS(=O)[CH]C(=N)O + [H] (hydrogen atom) | 395.5
C-C: [CH2]S(C)=O + N=[C]O | 407.8
N-H: CS(=O)CC(=[N])O + [H] (hydrogen atom) | 420.0
O-H: CS(=O)CC(=N)[O] + [H] (hydrogen atom) | 428.8
C-H: [CH2]S(=O)CC(=N)O + [H] (hydrogen atom) | 429.6
C-O: CS(=O)C[C]=N + [OH] (hydroxyl radical) | 460.3

**C[Si](C)(C)CC(=N)O**

C-Si: C[Si](C)C + [CH2]C(=N)O | 362.8
C-Si: [CH3] (methyl radical) + C[Si](C)CC(=N)O | 388.9
C-H: C[Si](C)(C)[CH]C(=N)O + [H] (hydrogen atom) | 392.6
C-C: [CH2][Si](C)(C)C + N=[C]O | 399.8
N-H: C[Si](C)(C)CC(=[N])O + [H] (hydrogen atom) | 414.7
O-H: C[Si](C)(C)CC(=N)[O] + [H] (hydrogen atom) | 415.5
C-H: [CH2][Si](C)(C)CC(=N)O + [H] (hydrogen atom) | 424.2
C-O: C[Si](C)(C)C[C]=N + [OH] (hydroxyl radical) | 449.2

**N#CCC(=N)O**

C-C: [CH2]C#N + N=[C]O | 362.7
C-H: N#C[CH]C(=N)O + [H] (hydrogen atom) | 374.4
N-H: [N]=C(O)CC#N + [H] (hydrogen atom) | 427.7
O-H: N#CCC(=N)[O] + [H] (hydrogen atom) | 431.0
C-O: N#CC[C]=N + [OH] (hydroxyl radical) | 459.0
C-C: [C]#N + [CH2]C(=N)O | 469.5